# Conformers, calculated (gas phase, atoms numbered as in the SMILES, hydrogens last, ±0.1 kcal/mol)

## O=S(=O)(N[C@@H]1C[C@H]2CSC[C@@H]3CCC[C@]23C1)C1CC1

{"conformer": "1", "shape": "O1-S2-N4-C5 -22°; S2-N4-C5-C6 -167°; O1-S2-C17-C18 -40°; C6 on C7 equatorial; C12 on C11 axial; C14 on C15 equatorial; C16 on C15 axial", "delta_e_kcal_per_mol": 0.00}
{"conformer": "2", "shape": "O1-S2-N4-C5 -1°; S2-N4-C5-C6 -71°; O1-S2-C17-C18 162°; C6 on C7 axial; C12 on C11 equatorial; C14 on C15 axial; C16 on C15 equatorial", "delta_e_kcal_per_mol": 0.73}
{"conformer": "3", "shape": "O1-S2-N4-C5 107°; S2-N4-C5-C6 -63°; O1-S2-C17-C18 -36°; C6 on C7 equatorial; C12 on C11 axial; C14 on C15 equatorial; C16 on C15 axial", "delta_e_kcal_per_mol": 1.00}
{"conformer": "4", "shape": "O1-S2-N4-C5 -178°; S2-N4-C5-C6 -79°; O1-S2-C17-C18 -33°; C6 on C7 equatorial; C12 on C11 axial; C14 on C15 equatorial; C16 on C15 axial", "delta_e_kcal_per_mol": 1.10}
{"conformer": "5", "shape": "O1-S2-N4-C5 -8°; S2-N4-C5-C6 -165°; O1-S2-C17-C18 85°; C6 on C7 equatorial; C12 on C11 axial; C14 on C15 equatorial; C16 on C15 axial", "delta_e_kcal_per_mol": 1.45}

## O=S(=O)(N[C@@H]1C[C@@H]2Cc3cnncc3[C@@H]21)[C@H]1CN[C@H]2CCCO[C@H]21

{"conformer": "1", "shape": "O1-S2-N4-C5 66°; S2-N4-C5-C6 -170°; O1-S2-C16-C17 60°; N18 on C19 axial; C16 on C24 equatorial; hydrogen bond N4-H···O23 1.95 Å", "delta_e_kcal_per_mol": 0.00}
{"conformer": "2", "shape": "O1-S2-N4-C5 -149°; S2-N4-C5-C6 -90°; O1-S2-C16-C17 -178°; N18 on C19 axial; C16 on C24 equatorial; hydrogen bond N4-H···O23 1.93 Å", "delta_e_kcal_per_mol": 0.66}
{"conformer": "3", "shape": "O1-S2-N4-C5 -18°; S2-N4-C5-C6 -85°; O1-S2-C16-C17 50°; N18 on C19 axial; C16 on C24 equatorial; hydrogen bond N4-H···O23 1.90 Å", "delta_e_kcal_per_mol": 0.90}
{"conformer": "4", "shape": "O1-S2-N4-C5 145°; S2-N4-C5-C6 -127°; O1-S2-C16-C17 60°; N18 on C19 axial; C16 on C24 equatorial", "delta_e_kcal_per_mol": 1.33}
{"conformer": "5", "shape": "O1-S2-N4-C5 -22°; S2-N4-C5-C6 -173°; O1-S2-C16-C17 62°; N18 on C19 axial; C16 on C24 equatorial; hydrogen bond N4-H···O23 2.16 Å", "delta_e_kcal_per_mol": 3.68}

## O=S(=O)(N[C@@H]1C[C@H]2NCCC[C@H]21)c1ccc2cncnc2c1

{"conformer": "1", "shape": "O1-S2-N4-C5 52°; S2-N4-C5-C6 -144°; O1-S2-C13-C14 -17°; C6 on C7 axial; C5 on C12 axial", "delta_e_kcal_per_mol": 0.00}
{"conformer": "2", "shape": "O1-S2-N4-C5 172°; S2-N4-C5-C6 -93°; O1-S2-C13-C14 -35°", "delta_e_kcal_per_mol": 0.21}
{"conformer": "3", "shape": "O1-S2-N4-C5 174°; S2-N4-C5-C6 -92°; O1-S2-C13-C14 153°; C6 on C7 axial; C5 on C12 axial", "delta_e_kcal_per_mol": 0.33}
{"conformer": "4", "shape": "O1-S2-N4-C5 52°; S2-N4-C5-C6 -144°; O1-S2-C13-C14 -15°; C6 on C7 axial; C5 on C12 axial", "delta_e_kcal_per_mol": 1.60}
{"conformer": "5", "shape": "O1-S2-N4-C5 -161°; S2-N4-C5-C6 -162°; O1-S2-C13-C14 -38°; C6 on C7 axial; C5 on C12 axial", "delta_e_kcal_per_mol": 2.36}

## O=S(=O)(N[C@@H]1C[C@H]2OCC[C@H]2N1)c1cncc2cccnc12

{"conformer": "1", "shape": "O1-S2-N4-C5 -45°; S2-N4-C5-C6 -88°; O1-S2-C13-C14 -14°", "delta_e_kcal_per_mol": 0.00}
{"conformer": "2", "shape": "O1-S2-N4-C5 -43°; S2-N4-C5-C6 -86°; O1-S2-C13-C14 -14°", "delta_e_kcal_per_mol": 0.16}
{"conformer": "3", "shape": "O1-S2-N4-C5 35°; S2-N4-C5-C6 -137°; O1-S2-C13-C14 129°", "delta_e_kcal_per_mol": 1.31}
{"conformer": "4", "shape": "O1-S2-N4-C5 -47°; S2-N4-C5-C6 72°; O1-S2-C13-C14 -17°", "delta_e_kcal_per_mol": 1.57}

## O=S(=O)(N[C@@H]1C[C@@H]2SCN[C@@H]2CCN1)c1cccc2ncccc12

{"conformer": "1", "shape": "O1-S2-N4-C5 -165°; S2-N4-C5-C6 -153°; O1-S2-C15-C16 132°; hydrogen bond N14-H···O3 2.29 Å", "delta_e_kcal_per_mol": 0.00}
{"conformer": "2", "shape": "O1-S2-N4-C5 53°; S2-N4-C5-C6 -86°; O1-S2-C15-C16 -6°", "delta_e_kcal_per_mol": 0.58}
{"conformer": "3", "shape": "O1-S2-N4-C5 53°; S2-N4-C5-C6 -86°; O1-S2-C15-C16 -6°", "delta_e_kcal_per_mol": 0.59}
{"conformer": "4", "shape": "O1-S2-N4-C5 36°; S2-N4-C5-C6 -89°; O1-S2-C15-C16 -2°", "delta_e_kcal_per_mol": 1.98}

## O=S(=O)(N[C@@H]1C[C@@H]2SCN[C@H]2CCN1)c1cccc2ncccc12

{"conformer": "1", "shape": "O1-S2-N4-C5 -34°; S2-N4-C5-C6 -157°; O1-S2-C15-C16 1°; hydrogen bond N14-H···O1 2.26 Å", "delta_e_kcal_per_mol": 0.00}
{"conformer": "2", "shape": "O1-S2-N4-C5 -51°; S2-N4-C5-C6 -110°; O1-S2-C15-C16 5°", "delta_e_kcal_per_mol": 0.92}
{"conformer": "3", "shape": "O1-S2-N4-C5 -19°; S2-N4-C5-C6 -159°; O1-S2-C15-C16 121°", "delta_e_kcal_per_mol": 1.75}
{"conformer": "4", "shape": "O1-S2-N4-C5 -153°; S2-N4-C5-C6 -69°; O1-S2-C15-C16 129°", "delta_e_kcal_per_mol": 2.83}